# Vibrations of CCOC[C@@H](c1cccnc1C(C)(C)C)[C@H]1CS[C@@H]([Si](C)(C)C)C1, C20H35NOSSi (computed, isolated molecules, harmonic)

Vibrational wavenumbers, cm⁻¹: 20, 28, 30, 33, 45, 61, 67, 76, 89, 95, 110, 137, 139, 147, 150, 156, 162, 171, 180, 186, 196, 210, 217, 225, 234, 250, 256, 263, 274, 288, 323, 328, 342, 360, 373, 396, 408, 441, 457, 470, 497, 552, 563, 586, 598, 618, 647, 671, 679, 703, 704, 721, 756, 763, 767, 799, 800, 817, 824, 829, 860, 864, 868, 880, 884, 905, 921, 947, 950, 961, 965, 970, 998, 1004, 1027, 1041, 1043, 1050, 1071, 1093, 1100, 1109, 1119, 1138, 1152, 1167, 1171, 1178, 1188, 1192, 1216, 1227, 1239, 1244, 1259, 1275, 1281, 1285, 1288, 1294, 1300, 1306, 1308, 1312, 1339, 1346, 1367, 1386, 1390, 1402, 1405, 1414, 1430, 1451, 1458, 1460, 1462, 1469, 1470, 1471, 1477, 1479, 1481, 1483, 1488, 1492, 1493, 1497, 1508, 1508, 1512, 1519, 1525, 1537, 1608, 1634, 2973, 2985, 3016, 3017, 3019, 3024, 3025, 3026, 3029, 3034, 3035, 3036, 3041, 3050, 3064, 3088, 3102, 3104, 3106, 3107, 3108, 3109, 3112, 3113, 3115, 3117, 3119, 3131, 3134, 3137, 3142, 3147, 3165, 3198, 3215
Zero-point energy: 322.9 kcal/mol
Entropy at 298.15 K (vibrations below 60 cm^-1 counted as 60): 780.7 J/(mol K)
Rotational constants (GHz): 0.235, 0.140, 0.110